Computed reaction thermochemistry (isolated molecules, 298.15 K, ±0.03 eV)

reaction: type; ΔH (eV); ΔG (eV); log10 K
- CS(=O)(=O)C1CCN(C#N)C1 + O (water) = CS(=O)(=O)C1CCN(C(N)=O)C1: addition of water to the C≡N bond; -1.417; -0.905; 15.3
- CCC1CCCC(CN)N1 + ClCl (chlorine) = CCC1CCC(Cl)C(CN)N1 + Cl (hydrogen chloride): chlorination of a saturated carbon; -1.358; -1.349; 22.8
- O=C(O)CCN=C=S + C (methane) = CCCN=C=S + O=CO (formic acid): exchange of groups with methane; 0.361; 0.282; -4.8
- COP(=O)(O)OCS(C)=O + ClCl (chlorine) = COP(=O)(O)OC(Cl)S(C)=O + Cl (hydrogen chloride): chlorination of a saturated carbon; -1.159; -1.132; 19.1
- CC(=O)Oc1ccc(C2CC2)nc1 + O[N+](=O)[O-] (nitric acid) = CC(=O)Oc1cnc(C2CC2)cc1[N+](=O)[O-] + O (water): nitration of the aromatic ring with nitric acid; -1.098; -1.012; 17.1
- C=CCOCC=Cc1ccc(Cl)cc1 + [H][H] (hydrogen) = CCCOCC=Cc1ccc(Cl)cc1: hydrogenation of the C=C bond; -1.371; -1.006; 17.0